**Reaction thermochemistry, computed (gas phase, 298.15 K, from a machine-learned potential, ±0.5 kcal/mol)**

reaction	type	heat of reaction (kcal/mol)
CCN(CCl)N=O + Cl = CCN(C)N=O + ClCl	reverse of the chlorination of a saturated carbon	28.3
CC + CN(C)N=O = CCN(C)N=O + C	reverse of the exchange of groups with methane	-4.5
O=NN(CCl)CB(O)O + Cl = CN(CB(O)O)N=O + ClCl	reverse of the chlorination of a saturated carbon	27.9
CN(N=O)C(Cl)B(O)O + Cl = CN(CB(O)O)N=O + ClCl	reverse of the chlorination of a saturated carbon	29.7
CN(CN)N=O + Br = CN(CBr)N=O + N	reverse of the exchange of bromine for amino	-1.5
CN(CCl)N=O + Br = CN(CBr)N=O + Cl	reverse of the exchange of bromine for chlorine	-2.1